# Deprotonation enthalpies of Oc1ccncc1Cl (computed, gas phase, 298.15 K, from a machine-learned potential, ±0.5 kcal/mol)

| ion formed | atom | deprotonation enthalpy (kcal/mol) |
| --- | --- | --- |
| [O-]c1ccncc1Cl | O | 334.2 |